Molecules relaxed and distorted: calculated positions (Å); atoms in the order of the SMILES, hydrogens last

CC(=O)CC(=O)/C=C\C(F)F

Relaxed:
atom x y z
C1 2.860 1.239 -0.201
C2 1.905 0.734 0.839
O3 2.198 -0.104 1.661
C4 0.490 1.303 0.784
C5 -0.345 0.389 -0.096
O6 -0.607 0.691 -1.242
C7 -0.758 -0.893 0.532
C8 -1.765 -1.664 0.111
C9 -2.663 -1.389 -1.051
F10 -2.403 -2.292 -2.034
F11 -3.948 -1.604 -0.653
H12 3.785 0.673 -0.169
H13 3.064 2.295 -0.019
H14 2.402 1.168 -1.188
H15 0.479 2.295 0.343
H16 0.093 1.315 1.797
H17 -0.198 -1.186 1.411
H18 -2.001 -2.577 0.642
H19 -2.586 -0.393 -1.468

4.279 eV higher:
atom x y z
C1 2.811 1.159 -0.163
C2 2.003 0.719 0.873
O3 2.219 0.037 1.768
C4 0.477 1.392 0.794
C5 -0.516 0.427 -0.087
O6 -0.551 0.635 -1.174
C7 -0.873 -0.821 0.623
C8 -1.781 -1.550 0.108
C9 -2.624 -1.482 -1.053
F10 -2.395 -2.349 -2.125
F11 -3.932 -1.646 -0.643
H12 3.910 0.605 -0.184
H13 2.942 2.370 -0.059
H14 2.444 1.182 -1.022
H15 0.382 2.212 0.366
H16 0.107 1.291 1.770
H17 -0.140 -1.240 1.409
H18 -1.967 -2.569 0.565
H19 -2.618 -0.362 -1.527

CC(=O)/C=C/[C@H]1C[C@@H]1CC#N

0.561 eV higher:
atom x y z
C1 0.802 -3.300 -1.466
C2 -0.041 -3.255 -0.208
O3 -0.538 -4.281 0.228
C4 -0.308 -2.038 0.458
C5 0.186 -0.828 0.078
C6 -0.076 0.448 0.797
C7 0.999 1.502 0.913
C8 -0.164 1.720 -0.024
C9 -1.259 2.757 0.355
C10 -0.849 4.055 -0.023
N11 -0.538 5.154 -0.381
H12 0.426 -2.634 -2.208
H13 1.849 -2.880 -1.245
H14 0.954 -4.269 -1.831
H15 -0.968 -2.086 1.342
H16 0.810 -0.764 -0.775
H17 -0.734 0.365 1.638
H18 1.974 1.301 0.392
H19 1.080 2.050 1.768
H20 -0.021 1.649 -1.106
H21 -2.195 2.511 -0.106
H22 -1.380 2.726 1.476

Relaxed:
atom x y z
C1 0.849 -3.261 -1.468
C2 -0.033 -3.270 -0.243
O3 -0.521 -4.305 0.173
C4 -0.306 -2.000 0.459
C5 0.188 -0.811 0.089
C6 -0.088 0.450 0.786
C7 0.997 1.506 0.860
C8 -0.190 1.724 -0.018
C9 -1.235 2.737 0.383
C10 -0.859 4.093 -0.027
N11 -0.548 5.154 -0.362
H12 0.422 -2.623 -2.241
H13 1.838 -2.875 -1.226
H14 0.935 -4.276 -1.841
H15 -0.952 -2.090 1.323
H16 0.837 -0.746 -0.778
H17 -0.743 0.375 1.645
H18 1.942 1.279 0.391
H19 1.063 2.080 1.772
H20 -0.030 1.630 -1.083
H21 -2.200 2.497 -0.063
H22 -1.365 2.733 1.465